## Bond strengths of O=C(Br)CC(F)F, calculated (gas phase, 298.15 K, some bonds left out, from a machine-learned potential, ±0.4 kcal/mol)

bond,radicals formed,bond dissociation enthalpy (kcal/mol)
C-Br,O=[C]CC(F)F + bromine atom ([Br]),68.9
C-C,[CH2]C(=O)Br + F[CH]F,88.1
C-F,O=C(Br)C[CH]F + fluorine atom ([F]),119.7
C-H,O=C(Br)[CH]C(F)F + hydrogen atom ([H]),97.6
C-H,O=C(Br)C[C](F)F + hydrogen atom ([H]),102.7